Computed proton affinities (isolated molecules, 298.15 K, from a machine-learned potential, ±0.6 kcal/mol)

CC(=O)OCC(=O)c1cccc([N+](=O)[O-])c1

ion formed: atom; proton affinity (kcal/mol)
CC(=O)OCC(=[OH+])c1cccc([N+](=O)[O-])c1: O; 201.9
CC(=[OH+])OCC(=O)c1cccc([N+](=O)[O-])c1: O; 201.8

O=Cc1ccccc1C=O

O=Cc1ccccc1C=[OH+]: O; 211.8